## Calculated deprotonation enthalpies (gas phase, 298.15 K, machine-learned potential, ±0.019 eV)

### Fc1ccc(Br)[nH]1

ion formed	atom	deprotonation enthalpy (eV)
Fc1ccc(Br)[n-]1	N	14.585

### C=C(C)CC(=O)C1CC1

ion formed	atom	deprotonation enthalpy (eV)
C=C(C)[CH-]C(=O)C1CC1	C	15.347
C=C(C)CC(=O)[C-]1CC1	C	16.374

### NC(CF)CCO

ion formed	atom	deprotonation enthalpy (eV)
NC(CF)CC[O-]	O	15.944
[NH-]C(CF)CCO	N	16.146

### CCC1=CCCS1(=O)=O

ion formed	atom	deprotonation enthalpy (eV)
CCC1=CC[CH-]S1(=O)=O	C	16.153

### CC(=C=O)B(O)O

ion formed	atom	deprotonation enthalpy (eV)
CC(=C=O)B([O-])O	O	15.202

### CP(C)CCCO

ion formed	atom	deprotonation enthalpy (eV)
CP(C)CCC[O-]	O	16.112

### O=C(O)CCB(O)O

ion formed	atom	deprotonation enthalpy (eV)
O=C([O-])CCB(O)O	O	14.312
O=C(O)CCB([O-])O	O	15.403
O=C(O)[CH-]CB(O)O	C	15.409

### OCCn1cnc(O)c1

ion formed	atom	deprotonation enthalpy (eV)
[O-]c1cn(CCO)cn1	O	15.358
[O-]CCn1cnc(O)c1	O	15.712

### C#CC=CN

ion formed	atom	deprotonation enthalpy (eV)
C#CC=C[NH-]	N	15.677
[C-]#CC=CN	C	16.301